Effects of one substituent (calculated, isolated molecules, 298.15 K, from a machine-learned potential, ±0.02 eV)

Bond dissociation enthalpy:

substituent     molecule                             product                            bond dissociation enthalpy (eV)
H               C=C(C)c1ccccc1 (isopropenylbenzene)  C=C(C)c1[c]cccc1 + [H]             4.824
dihydroxyboryl  C=C(C)c1cccc(B(O)O)c1                C=C(C)c1[c]ccc(B(O)O)c1 + [H]      4.834
benzyl          C=C(C)c1cccc(Cc2ccccc2)c1            C=C(C)c1[c]ccc(Cc2ccccc2)c1 + [H]  4.854
ethynyl         C#Cc1cccc(C(=C)C)c1                  C#Cc1cc[c]c(C(=C)C)c1 + [H]        4.855
chloromethyl    C=C(C)c1cccc(CCl)c1                  C=C(C)c1[c]ccc(CCl)c1 + [H]        4.855

Exchange of bromine for amino with N:

substituent        molecule         product              reaction enthalpy (eV)
phenoxy            CC(Br)Oc1ccccc1  CC(N)Oc1ccccc1 + Br  -0.003
4-pyridyl          CC(Br)c1ccncc1   CC(N)c1ccncc1 + Br   0.154
chloromethyl       CC(Br)CCl        CC(N)CCl + Br        0.161
vinyl              C=CC(C)Br        C=CC(C)N + Br        0.217
dimethylphosphino  CC(Br)P(C)C      CC(N)P(C)C + Br      0.295